Computed electron affinities of radicals (isolated molecules, 298.15 K, from a machine-learned potential, ±0.02 eV):

radical: anion, electron affinity (eV)
OB(O)C1CCC2SCCC2[N]1: OB(O)C1CCC2SCCC2[N-]1, 1.637
[CH2]S(=O)(=O)C(C)C=O: [CH2-]S(=O)(=O)C(C)C=O, 2.644
[O]CCC(=O)OC(=O)CCF: O=C(CC[O-])OC(=O)CCF, 2.791
O=C([CH]CO)OC(=O)CCF: O=C([CH-]CO)OC(=O)CCF, 2.820
[O]B(O)C1CCC2SCCC2N1: [O-]B(O)C1CCC2SCCC2N1, 2.949
O=C([CH]CF)OC(=O)CCO: O=C([CH-]CF)OC(=O)CCO, 3.000
C[C](C=O)S(C)(=O)=O: C[C-](C=O)S(C)(=O)=O, 3.048
[O]C(=O)C(=O)C(F)(F)F: O=C([O-])C(=O)C(F)(F)F, 4.606